Computed positions (Å), displacements from the relaxed shape (Å), forces (kJ/mol/Å, ±0.9) and work on the way back, half of force times distance (kJ/mol), a distorted molecule. Atoms in the order of the SMILES, hydrogens last

# [SiH3][C@H]1CC[C@@H](CCl)C1

Si1: at (-2.779, 0.638, -0.373); moved by (-0.065, 0.083, 0.168); force (463.3, -503.1, -843.8); work (106.8)
C2: at (-1.088, -0.633, -0.114); moved by (0.103, -0.286, -0.170); force (-564.7, 815.2, 857.3); work (218.5)
C3: at (-0.310, -1.052, -1.096); moved by (0.084, -0.019, -0.006); force (-82.5, -442.2, -703.9); work (-2.8)
C4: at (1.058, -0.776, -0.597); moved by (-0.035, -0.039, 0.210); force (103.5, 437.5, -715.9); work (85.5)
C5: at (1.162, -0.100, 0.664); moved by (0.026, 0.137, 0.024); force (-84.7, -624.8, 78.1); work (43.0)
C6: at (2.441, 0.509, 0.869); moved by (0.049, -0.037, -0.063); force (-677.9, 972.8, 114.6); work (38.2)
Cl7: at (2.613, 0.892, 2.579); moved by (0.165, -0.206, -0.056); force (35.4, 51.0, 45.3); work (3.6)
C8: at (-0.162, 0.441, 0.647); moved by (0.001, -0.115, -0.109); force (-93.7, 561.6, 427.3); work (55.6)
H9: at (-3.552, 1.076, 0.558); moved by (-0.127, -0.138, -0.015); force (-258.7, 210.3, 370.9); work (0.9)
H10: at (-3.608, -0.426, -1.318); moved by (0.036, -0.050, -0.103); force (40.5, 129.6, 134.0); work (9.4)
H11: at (-2.145, 1.419, -1.848); moved by (0.149, -0.168, -0.332); force (-94.7, -41.5, 258.4); work (46.5)
H12: at (-1.264, -1.162, 0.802); moved by (0.238, -0.048, 0.032); force (-43.1, -141.7, -12.6); work (1.9)
H13: at (-0.705, -0.489, -2.121); moved by (-0.029, 0.165, -0.047); force (153.0, -149.8, 205.4); work (19.4)
H14: at (-0.717, -2.187, -1.189); moved by (-0.125, -0.084, -0.089); force (175.7, 187.8, -58.7); work (16.3)
H15: at (1.294, 0.202, -1.493); moved by (-0.155, 0.144, -0.027); force (5.4, -221.6, 217.3); work (19.3)
H16: at (1.691, -1.466, -0.940); moved by (-0.042, 0.137, 0.030); force (292.3, -269.5, -55.3); work (25.4)
H17: at (1.034, -1.078, 1.272); moved by (-0.051, 0.013, -0.050); force (77.2, 136.9, 48.2); work (2.3)
H18: at (2.543, 1.575, 0.116); moved by (0.094, 0.135, -0.198); force (-43.9, -271.2, 226.6); work (42.8)
H19: at (3.148, 0.008, 0.621); moved by (-0.138, 0.061, -0.154); force (812.1, -609.9, -278.6); work (53.2)
H20: at (0.140, 1.553, 0.240); moved by (0.185, 0.049, 0.022); force (-179.8, -200.5, 27.2); work (21.2)
H21: at (-0.378, 0.644, 1.903); moved by (0.055, -0.146, 0.119); force (-35.0, -27.2, -341.8); work (19.3)

Sum of the work: 826.3 kJ/mol. Energy above the relaxed shape: 860.0 kJ/mol